# Calculated reaction enthalpies from bond strengths (isolated molecules, 298.15 K, bond dissociation enthalpies in kJ/mol, from a machine-learned potential, ±2 kJ/mol)

Clc1cccnn1 + water (O) -> Oc1ccnnc1Cl + hydrogen ([H][H]); broken C-H in Clc1cccnn1 472, O-H in water (O) 496; formed C-O in Oc1ccnnc1Cl 480, H-H in hydrogen ([H][H]) 435; ΔH 968 - 915 = 53 kJ/mol

CCn1ccc(=O)cc1 + chlorine (ClCl) -> CC(Cl)n1ccc(=O)cc1 + hydrogen chloride (Cl); broken C-H in CCn1ccc(=O)cc1 388, Cl-Cl in chlorine (ClCl) 242; formed C-Cl in CC(Cl)n1ccc(=O)cc1 320, H-Cl in hydrogen chloride (Cl) 431; ΔH 630 - 751 = -121 kJ/mol